Calculated bonds broken and formed (gas phase, 298.15 K, bond dissociation enthalpies in kcal/mol, machine-learned potential, ±0.6 kcal/mol)

COC(=O)CC(=O)NCS + hydrogen peroxide, OO → O=C(O)CC(=O)NCS + methyl hydroperoxide, COO; broken C-O in COC(=O)CC(=O)NCS 101.9, O-O in hydrogen peroxide, OO 50.1; formed C-O in O=C(O)CC(=O)NCS 110.5, O-O in methyl hydroperoxide, COO 44.1; ΔH 152.0 - 154.6 = -2.6 kcal/mol

COC(=O)CC(=O)NCc1ccc(Cl)cc1 + hydrogen, [H][H] → chlorobenzene, Clc1ccccc1 + CNC(=O)CC(=O)OC; broken C-C in COC(=O)CC(=O)NCc1ccc(Cl)cc1 96.7, H-H in hydrogen, [H][H] 104.1; formed C-H in chlorobenzene, Clc1ccccc1 113.4, C-H in CNC(=O)CC(=O)OC 93.5; ΔH 200.8 - 206.9 = -6.1 kcal/mol

COC(=O)CNC(=O)CCO + methane, C → CC(=O)CCO + COC(=O)CN; broken C-N in COC(=O)CNC(=O)CCO 99.7, C-H in methane, C 104.7; formed C-C in CC(=O)CCO 85.7, N-H in COC(=O)CN 100.6; ΔH 204.4 - 186.3 = 18.1 kcal/mol

COC(=O)CNC(=O)CCc1ccccc1 + chloromethane, CCl → COC(=O)CN(C)C(=O)CCc1ccccc1 + hydrogen chloride, Cl; broken N-H in COC(=O)CNC(=O)CCc1ccccc1 106.8, C-Cl in chloromethane, CCl 83.6; formed N-C in COC(=O)CN(C)C(=O)CCc1ccccc1 88.1, H-Cl in hydrogen chloride, Cl 103.0; ΔH 190.4 - 191.1 = -0.7 kcal/mol